Electron affinities of radicals (calculated, isolated molecules, 298.15 K, machine-learned potential, ±2 kJ/mol):

radical: anion | electron affinity (kJ/mol)
O=C([CH]Cc1ccccc1)NCCCO: O=C([CH-]Cc1ccccc1)NCCCO | 192.1
COC(=O)N1CC[C](S(C)(=O)=O)CC1: COC(=O)N1CC[C-](S(C)(=O)=O)CC1 | 202.4
CS(=O)(=O)[C]1CCC1S: CS(=O)(=O)[C-]1CCC1S | 209.1
[CH2]S(=O)(=O)C1CCC1S: [CH2-]S(=O)(=O)C1CCC1S | 237.7
[CH2]S(=O)(=O)C1CCN(C(=O)OC)CC1: [CH2-]S(=O)(=O)C1CCN(C(=O)OC)CC1 | 239.1
[O]CCCNC(=O)CCc1ccccc1: O=C(CCc1ccccc1)NCCC[O-] | 249.0
C#CCNC(=O)[N]CC(C)(C)C: C#CCNC(=O)[N-]CC(C)(C)C | 252.3
C#CC[N]C(=O)NCC(C)(C)C: C#CC[N-]C(=O)NCC(C)(C)C | 256.4
[CH2]S(=O)(=O)c1cc(-c2ccccc2)n[nH]1: [CH2-]S(=O)(=O)c1cc(-c2ccccc2)n[nH]1 | 268.3
CS(=O)(=O)C1CCC1[S]: CS(=O)(=O)C1CCC1[S-] | 268.5
C=CCC(C=C)SC=CB([O])O: C=CCC(C=C)SC=CB([O-])O | 282.6
O=C(CCc1ccccc1)[N]CCCO: O=C(CCc1ccccc1)[N-]CCCO | 312.0
[C]#CON=C(C=O)c1cccc2nnccc12: [C-]#CON=C(C=O)c1cccc2nnccc12 | 332.1
[C]#CCNC(=O)NCC(C)(C)C: [C-]#CCNC(=O)NCC(C)(C)C | 350.3
CS(=O)(=O)C1=CC(c2ccccc2)=N[N]1: CS(=O)(=O)c1cc(-c2ccccc2)n[n-]1 | 360.2
c1cc2nnoc2c(CCc2cnc3c(c2)=N[N]N=3)n1: c1cc2nnoc2c(CCc2cnc3n[n-]nc3c2)n1 | 376.3